## Bond lengths and angles of FC(F)(F)O[C@@H]1OCN[C@]2(Cl)CCCCC[C@@H]12 (computed, gas phase, atoms numbered as in the SMILES, hydrogens last)

bond: length (Å)
F1-C2: 1.330
C2-F3: 1.320
C2-F4: 1.339
C2-O5: 1.344
O5-C6: 1.415
C6-O7: 1.401
O7-C8: 1.404
C8-N9: 1.447
N9-C10: 1.419
C10-Cl11: 1.877
C10-C12: 1.524
C12-C13: 1.527
C13-C14: 1.533
C14-C15: 1.526
C15-C16: 1.529
C16-C17: 1.523
C17-C6: 1.524
C17-C10: 1.537

angle: value (degrees)
F1-C2-F3: 108.8
F1-C2-F4: 106.7
F1-C2-O5: 113.2
F3-C2-F4: 108.2
F3-C2-O5: 107.9
F4-C2-O5: 112.0
C2-O5-C6: 116.0
O5-C6-O7: 105.9
O5-C6-C17: 107.6
O7-C6-C17: 111.9
C6-O7-C8: 110.6
O7-C8-N9: 109.5
C8-N9-C10: 115.1
N9-C10-Cl11: 110.1